**Enthalpies of isomers (calculated, isolated molecules, 298.15 K, ±0.18 kcal/mol)**

C17H23N3

isomer                                         relative enthalpy (kcal/mol)
CC(C)[C@@H]1C[C@H](CCc2nccc3cnncc23)[C@@H]1C   2.3
CC(C)[C@@H]1C[C@@H](CCc2nccc3cnncc23)[C@H]1C   2.1
CC(C)[C@@H]1C[C@@H](CCc2nccc3cnncc23)[C@@H]1C  2.0
CC(C)[C@@H]1C[C@H](CCc2nccc3cnncc23)[C@H]1C    0.0

C7H13Br

isomer                   relative enthalpy (kcal/mol)
CC(C)[C@@H]1CC[C@@H]1Br  1.5
CC(C)[C@@H]1CC[C@H]1Br   0.0

C6H9BrS

isomer            relative enthalpy (kcal/mol)
CS/C=C(/Br)C1CC1  1.2
CS/C=C(\Br)C1CC1  0.0